Calculated proton affinities (isolated molecules, 298.15 K, ±0.5 kcal/mol)

COc1cccc(CCS(C)(=O)=O)c1:

ion formed                    atom  proton affinity (kcal/mol)
COc1cccc(CCS(C)(=O)=[OH+])c1  O     203.8
C[OH+]c1cccc(CCS(C)(=O)=O)c1  O     193.8

CCN=CCC(C)=O:

ion formed        atom  proton affinity (kcal/mol)
CC[NH+]=CCC(C)=O  N     230.8

C#Cc1c[nH]c(Cc2ccccc2)n1:

ion formed                    atom  proton affinity (kcal/mol)
C#Cc1c[nH]c(Cc2ccccc2)[nH+]1  N     232.6

NC(CCO)CCO:

ion formed       atom  proton affinity (kcal/mol)
[NH3+]C(CCO)CCO  N     238.3

OC(CS)C(O)Cc1ccccc1:

ion formed                atom  proton affinity (kcal/mol)
OC(C[SH2+])C(O)Cc1ccccc1  S     202.0
OC(CS)C([OH2+])Cc1ccccc1  O     201.2
OC(Cc1ccccc1)C([OH2+])CS  O     200.1

CC(=O)C(=O)C1CC1:

ion formed            atom  proton affinity (kcal/mol)
CC(=O)C(=[OH+])C1CC1  O     199.5
CC(=[OH+])C(=O)C1CC1  O     194.1

OCC=CS:

ion formed   atom  proton affinity (kcal/mol)
OCC=C[SH2+]  S     189.9

c1cnc2n[nH]cc2n1:

ion formed            atom  proton affinity (kcal/mol)
c1c[nH+]c2n[nH]cc2n1  N     216.0
c1cnc2[nH+][nH]cc2n1  N     212.1
c1c[nH+]c2c[nH]nc2n1  N     212.0

C=CCSC=CC1CCC1:

ion formed          atom  proton affinity (kcal/mol)
C=CC[SH+]C=CC1CCC1  S     205.1

CSN1CCC(C(C)=O)CC1=O:

ion formed                atom  proton affinity (kcal/mol)
CSN1CCC(C(C)=O)CC1=[OH+]  O     224.0
C[SH+]N1CCC(C(C)=O)CC1=O  S     206.1
CSN1CCC(C(C)=[OH+])CC1=O  O     195.7

COCNc1cccc([N+](=O)[O-])c1:

ion formed                       atom  proton affinity (kcal/mol)
COC[NH2+]c1cccc([N+](=O)[O-])c1  N     206.9